Electron affinities of radicals, computed (isolated molecules, 298.15 K, from a machine-learned potential, ±2 kJ/mol)

radical: anion; electron affinity (kJ/mol)
O=C([CH]c1ccc(F)cc1)OP(=O)(O)O: O=C([CH-]c1ccc(F)cc1)OP(=O)(O)O; 299
[O]P(=O)(O)OC(=O)Cc1ccc(F)cc1: O=C(Cc1ccc(F)cc1)OP(=O)([O-])O; 473
O=C([CH]C1CO1)C(O)c1ccc([N+](=O)[O-])cc1: O=C([CH-]C1CO1)C(O)c1ccc([N+](=O)[O-])cc1; 287
O=C(CC1CO1)[C](O)c1ccc([N+](=O)[O-])cc1: O=C(CC1CO1)[C-](O)c1ccc([N+](=O)[O-])cc1; 246
[O]C(C(=O)CC1CO1)c1ccc([N+](=O)[O-])cc1: O=C(CC1CO1)C([O-])c1ccc([N+](=O)[O-])cc1; 322
[CH2]C(=O)c1cccc(C(=O)CN)c1: [CH2-]C(=O)c1cccc(C(=O)CN)c1; 229
CC(=O)c1cccc(C(=O)[CH]N)c1: CC(=O)c1cccc(C(=O)[CH-]N)c1; 156
CC(=O)c1cccc(C(=O)C[NH])c1: CC(=O)c1cccc(C(=O)C[NH-])c1; 173
[CH2]C(=O)NCNCC1CC1: [CH2-]C(=O)NCNCC1CC1; 165
CC(=O)[N]CNCC1CC1: CC(=O)[N-]CNCC1CC1; 272
CC(=O)NC[N]CC1CC1: CC(=O)NC[N-]CC1CC1; 139
[NH]Cc1cccc(NCC(=O)O)c1: [NH-]Cc1cccc(NCC(=O)O)c1; 125
NCc1cccc([N]CC(=O)O)c1: NCc1cccc([N-]CC(=O)O)c1; 245
NCc1cccc(N[CH]C(=O)O)c1: NCc1cccc(N[CH-]C(=O)O)c1; 145
NCc1cccc(NCC([O])=O)c1: NCc1cccc(NCC(=O)[O-])c1; 393
CC(C[O])CC#N: CC(C[O-])CC#N; 235
CC([CH]C#N)CO: CC([CH-]C#N)CO; 162